Tautomers, computed (gas phase, 298.15 K, machine-learned potential, ±0.02 eV)

tautomer A: tautomer B; ΔH (A to B) (eV); ΔG (A to B) (eV)
C=CC(=O)CC(F)(F)F: C=CC(O)=CC(F)(F)F; 0.267; 0.279
CC(=O)OC=COCS: C=C(O)OC=COCS; 1.157; 1.177
COC(=O)c1cc(F)cc(C(N)=O)n1: COC(=O)c1cc(F)cc(C(=N)O)n1; 0.544; 0.566
COc1cnccc1C(N)=O: COc1cnccc1C(=N)O; 0.547; 0.560
CC(=O)NC1CN1[N+](=O)[O-]: C=C(O)NC1CN1[N+](=O)[O-]; 0.950; 1.020
CC(=O)NC1CN1[N+](=O)[O-]: CC(O)=NC1CN1[N+](=O)[O-]; 0.306; 0.343
O=C1OC(Cl)CC1[N+](=O)[O-]: O=C1OC(Cl)CC1=[N+]([O-])O; 0.224; 0.252
O=C1OC(Cl)CC1[N+](=O)[O-]: O=[N+]([O-])C1=C(O)OC(Cl)C1; 0.447; 0.473
CC(=O)NC1CCCC1Cl: C=C(O)NC1CCCC1Cl; 1.080; 1.119
CC(=O)NC1CCCC1Cl: CC(O)=NC1CCCC1Cl; 0.570; 0.574
CC(=O)Nc1cc(C2CC2)on1: CC(O)=NC1=NOC(=C2CC2)C1; 1.507; 1.532
CC(=O)Nc1cc(C2CC2)on1: CC(O)=NC1=CC(=C2CC2)ON1; 2.113; 2.137
CC(=O)Nc1cc(C2CC2)on1: C=C(O)Nc1cc(C2CC2)on1; 1.025; 1.059
CC(=O)Nc1cc(C2CC2)on1: C=C(O)N=c1cc(C2CC2)o[nH]1; 1.671; 1.722